## Tautomers (calculated, isolated molecules, 298.15 K, ±1.2 to 3 kJ/mol)

tautomer A: tautomer B, ΔH (A to B) (kJ/mol), ΔG (A to B) (kJ/mol)
CC(CC=O)S(C)(=O)=O: CC(C=CO)S(C)(=O)=O, 17.2, 20.8
CC(CC=O)[N+](=O)[O-]: CC(C=CO)[N+](=O)[O-], 29.5, 33.0
CC(CC=O)[N+](=O)[O-]: CC(CC=O)=[N+]([O-])O, 48.9, 45.2
CC(CC=O)[N+](=O)[O-]: CC(C=CO)=[N+]([O-])O, 40.8, 43.5
CC(CC=O)[Si](C)(C)C: CC(C=CO)[Si](C)(C)C, 28.7, 29.8
CC(CC=O)c1ccc(C(F)(F)F)cc1: CC(C=CO)c1ccc(C(F)(F)F)cc1, 36.8, 36.9
CC(CC=O)c1ccc(F)cc1: CC(C=CO)c1ccc(F)cc1, 37.8, 39.2
CC(CC=O)c1ccccc1: CC(C=CO)c1ccccc1, 36.9, 39.2
CC(CC=O)c1ccco1: CC(C=CO)c1ccco1, 34.3, 36.4
CC(CC=O)c1cccs1: CC(C=CO)c1cccs1, 34.7, 35.9
CC(CN)CC=O: CC(C=CO)CN, 21.2, 25.2
CC(C[SiH3])CC=O: CC(C=CO)C[SiH3], 35.0, 35.3
CC(Cl)CC=O: CC(Cl)C=CO, 35.6, 36.9
CC(F)CC=O: CC(F)C=CO, 31.9, 33.3